# Geometry (calculated, gas phase, Å, at the energy minimum)

28
C9H16O3
H 2.911 2.497 0.109
C 2.704 0.494 0.802
H -1.767 -1.767 -3.637
H -0.555 -1.034 2.534
C -1.099 0.860 1.663
C -1.144 -1.300 -2.877
H -0.650 -0.439 -3.330
H -2.572 -0.553 0.959
C 0.665 -0.715 0.840
H -0.597 1.756 1.291
H -2.703 1.040 0.213
C 3.471 1.565 0.085
H 4.437 1.694 0.558
O 3.112 -0.146 1.738
C -1.975 -0.874 -1.676
C -0.062 -0.182 2.059
H -0.375 -2.009 -2.580
H 3.599 1.284 -0.959
H -2.473 -1.739 -1.234
O -0.189 -1.159 -0.156
H -1.686 1.157 2.532
O 1.483 0.334 0.263
C -1.157 -0.195 -0.599
H -0.615 0.653 -1.034
C -1.995 0.291 0.569
H -2.757 -0.178 -1.988
H 0.671 0.210 2.762
H 1.317 -1.546 1.092

Structure: CC[C@H]1CCC[C@H](OC(C)=O)O1

28
C9H16O3
O 2.870 0.496 -0.198
O -0.079 -0.364 -0.178
C 2.709 -0.289 0.696
C -0.432 -0.539 -3.044
H -1.883 -1.418 -1.707
O 1.546 -0.427 1.382
C 3.741 -1.240 1.220
H 4.695 -1.033 0.749
H 3.430 -2.259 0.998
C -1.151 0.352 -0.792
H -0.113 0.448 -3.379
H -0.823 -0.513 2.362
C -0.553 0.487 2.019
C -1.776 1.218 1.473
H -1.502 2.250 1.237
H -2.559 1.265 2.230
H 3.818 -1.146 2.300
H 0.431 -1.035 -2.607
C -2.282 0.531 0.209
H -3.087 1.109 -0.249
H -2.422 0.071 -2.468
C 0.459 0.340 0.908
H -0.774 1.342 -1.093
H -2.679 -0.457 0.455
H 0.828 1.313 0.566
H -0.105 1.027 2.853
H -0.751 -1.104 -3.918
C -1.556 -0.425 -2.025

Structure: CC[C@H]1CCC[C@@H](OC(C)=O)O1

24
C7H13NO3
C -0.452 -0.082 -1.621
H -2.010 1.289 -1.272
H -0.252 0.334 -2.606
H -2.569 -0.284 -1.841
C 1.511 0.797 1.324
C -1.872 0.211 -1.169
H 3.023 0.459 -0.183
H -3.064 0.102 0.619
H -1.085 1.542 1.095
H 3.672 0.886 1.402
H 1.392 1.864 1.127
H 0.525 -1.018 0.748
N -0.323 -1.602 -1.875
O 0.531 0.365 -0.778
O -1.102 -2.064 -2.695
C 2.891 0.326 0.889
C -2.072 -0.195 0.283
H -1.074 0.149 2.177
C -0.987 0.453 1.133
O 0.528 -2.230 -1.275
H 3.028 -0.731 1.114
H -2.014 -1.283 0.376
H 1.386 0.652 2.399
C 0.388 0.060 0.628

Structure: CC[C@H]1CCC[C@H]([N+](=O)[O-])O1

36
C11H23NO
H -1.103 1.022 2.922
H 0.047 2.604 1.253
H -0.432 -3.381 0.292
C -2.766 1.141 -0.108
C 0.370 -2.068 -1.224
H -0.504 -2.153 -1.872
O -0.152 0.252 -0.900
H 2.768 1.191 -1.868
C -0.833 2.535 0.610
H 4.075 -0.979 -0.506
C -0.543 0.067 0.466
H -1.983 -1.484 0.104
C -1.537 1.190 0.798
H -1.508 3.351 0.876
H 0.342 0.206 1.099
H -3.415 1.992 0.105
C -0.028 -2.371 0.213
H 1.114 -2.769 -1.599
C 3.154 -1.295 -0.992
H -2.576 0.178 2.427
H 3.413 1.178 -0.212
H -0.519 2.671 -0.422
H 0.853 -2.317 0.857
C -1.062 -1.349 0.676
H -2.475 1.183 -1.156
C -1.968 1.066 2.258
H 3.331 -1.303 -2.079
H 0.994 -0.369 -2.405
N 2.090 -0.384 -0.607
H 1.741 1.676 -0.507
H 2.938 -2.309 -0.667
C 0.858 -0.631 -1.344
H -2.564 1.934 2.542
H -3.349 0.234 0.053
H -1.298 -1.500 1.729
C 2.525 0.990 -0.812

Structure: CN(C)[C@H]1CCC[C@H](C(C)(C)C)O1